**Enthalpies of homolysis, computed (gas phase, 298.15 K, some bonds left out, ±0.02 eV)**

FC1CCC(Br)CC1:

bond: radicals formed; enthalpy of homolysis (eV)
C-Br: FC1CC[CH]CC1 + bromine atom, [Br]; 3.145
C-H: FC1CC[C](Br)CC1 + hydrogen atom, [H]; 4.256
C-H: F[C]1CCC(Br)CC1 + hydrogen atom, [H]; 4.292
C-H: FC1[CH]CC(Br)CC1 + hydrogen atom, [H]; 4.375
C-F: fluorine atom, [F] + BrC1CC[CH]CC1; 5.018

O=NOCC=CCCl:

N-O: [N]=O + [O]CC=CCCl; 1.805
C-O: [O]N=O + [CH2]C=CCCl; 1.905
C-Cl: [CH2]C=CCON=O + chlorine atom, [Cl]; 3.005
C-H: O=NO[CH]C=CCCl + hydrogen atom, [H]; 3.548
C-H: O=NOCC=C[CH]Cl + hydrogen atom, [H]; 3.634
C-C: [CH2]ON=O + [CH]=CCCl; 4.284
C-C: [CH]=CCON=O + [CH2]Cl; 4.326
C-H: O=NOCC=[C]CCl + hydrogen atom, [H]; 4.728
C-H: O=NOC[C]=CCCl + hydrogen atom, [H]; 4.780